Computed reaction enthalpies from bond strengths (isolated molecules, 298.15 K, bond dissociation enthalpies in kJ/mol, from a machine-learned potential, ±2 kJ/mol):

OCCC=Cc1cccc(CCl)c1 + ammonia, N -> NC=CCCO + chloromethylbenzene, ClCc1ccccc1; broken C-C in OCCC=Cc1cccc(CCl)c1 489.6, N-H in ammonia, N 448.6; formed C-N in NC=CCCO 431.8, C-H in chloromethylbenzene, ClCc1ccccc1 472.2; ΔH 938.2 - 904.0 = 34.2 kJ/mol

C#CC(Cl)CC + hydrogen, [H][H] -> C#CC(C)Cl + methane, C; broken C-C in C#CC(Cl)CC 379.3, H-H in hydrogen, [H][H] 435.4; formed C-H in C#CC(C)Cl 427.9, C-H in methane, C 438.0; ΔH 814.7 - 865.9 = -51.2 kJ/mol